## Computed bonds broken and formed (isolated molecules, 298.15 K, bond dissociation enthalpies in kJ/mol, machine-learned potential, ±2 kJ/mol)

C#CCC(C)N(C)C + Cl -> CC(CCl)N(C)C + C#C
Broken: C-C in C#CCC(C)N(C)C 523.4, Cl-H in Cl 431.1
Formed: C-Cl in CC(CCl)N(C)C 353.0, C-H in C#C 557.2
ΔH = 954.5 - 910.2 = 44.3 kJ/mol

COc1nccc(CC#N)n1 + Cl -> N#CCCl + COc1ncccn1
Broken: C-C in COc1nccc(CC#N)n1 383.7, Cl-H in Cl 431.1
Formed: C-Cl in N#CCCl 297.3, C-H in COc1ncccn1 445.2
ΔH = 814.8 - 742.5 = 72.3 kJ/mol